Distorted molecules: computed positions (Å) and forces (eV/Å, ±0.009); atoms in the order of the SMILES, hydrogens last

# COCN(C(=O)O)C(=O)OC

Energy above the relaxed shape: 0.897 eV

atom	x (Å)	y (Å)	z (Å)	Fx (eV/Å)	Fy (eV/Å)	Fz (eV/Å)
C1	-0.574	2.577	-0.782	0.088	-1.441	0.315
O2	0.252	1.495	-1.289	-0.869	0.702	-1.113
C3	1.092	0.957	-0.394	-0.307	-0.704	1.818
N4	0.326	0.139	0.614	-0.172	-2.097	0.644
C5	0.130	0.638	1.954	-0.189	3.142	-0.673
O6	0.500	1.781	2.158	0.249	-0.972	0.117
O7	-0.612	0.003	2.836	0.143	-2.701	-1.816
C8	-0.082	-1.164	0.311	-0.089	-0.207	0.050
O9	-0.710	-1.909	1.076	0.584	0.951	-0.493
O10	0.277	-1.547	-0.917	0.786	2.272	0.559
C11	-0.115	-2.801	-1.349	-1.307	-2.068	5.852
H12	-1.076	2.855	-1.708	-0.233	0.539	0.531
H13	-1.299	2.157	-0.001	0.956	0.835	-1.072
H14	0.090	3.350	-0.355	-0.608	-0.208	-0.181
H15	1.825	0.322	-0.855	-0.015	-0.302	-0.419
H16	1.575	1.698	0.201	0.453	0.535	0.507
H17	-0.808	-0.909	2.363	0.073	1.315	1.080
H18	0.246	-3.580	-0.547	-0.337	1.113	-1.911
H19	0.193	-2.952	-2.282	1.544	-0.566	-3.521
H20	-1.181	-2.861	-1.269	-0.748	-0.139	-0.276

Bond to hydrogen, length, relaxed length, force on H away from its neighbour:
C1–H12 1.089 1.085 -0.206
C1–H13 1.145 1.091 -1.642
C1–H14 1.105 1.091 -0.581
C3–H15 1.074 1.083 0.348
C3–H16 1.066 1.087 0.860
O7–H17 1.046 0.985 -1.649
C11–H18 1.175 1.086 -2.146
C11–H19 0.994 1.083 3.869
C11–H20 1.071 1.086 0.732

# C=C[C@H](OC/C=C/c1ccc(F)cc1)C(=C)C

Energy above the relaxed shape: 0.246 eV

atom	x (Å)	y (Å)	z (Å)	Fx (eV/Å)	Fy (eV/Å)	Fz (eV/Å)
C1	-0.523	1.198	-3.176	0.009	0.008	0.033
C2	0.086	1.831	-2.175	-0.023	-0.022	-0.025
C3	-0.362	1.797	-0.744	-0.249	0.137	-0.121
O4	-1.501	0.954	-0.645	-0.006	-0.002	0.005
C5	-1.770	0.551	0.682	0.007	-0.009	-0.002
C6	-0.914	-0.594	1.141	0.004	-0.022	-0.005
C7	-0.114	-1.294	0.332	0.003	0.010	-0.002
C8	0.742	-2.424	0.715	-0.022	0.033	0.013
C9	1.000	-2.769	2.047	-0.001	0.009	0.004
C10	1.812	-3.847	2.364	0.009	-0.015	0.012
C11	2.373	-4.583	1.334	-0.016	0.019	-0.022
F12	3.164	-5.625	1.638	0.003	-0.012	0.008
C13	2.150	-4.275	0.007	0.026	-0.030	-0.022
C14	1.335	-3.189	-0.291	0.004	-0.015	-0.006
C15	-0.676	3.190	-0.238	-0.428	0.884	0.162
C16	0.082	3.749	0.708	0.110	-0.095	0.042
C17	-1.871	3.951	-0.820	0.675	-5.377	-2.544
H18	-0.144	1.268	-4.184	0.007	0.004	-0.017
H19	-1.406	0.604	-2.999	-0.003	-0.008	0.000
H20	0.969	2.432	-2.359	0.009	0.014	-0.004
H21	0.453	1.388	-0.136	-0.002	0.039	0.028
H22	-2.821	0.258	0.704	-0.005	-0.002	0.001
H23	-1.656	1.397	1.370	0.003	0.008	-0.002
H24	-0.999	-0.844	2.194	0.003	0.005	-0.010
H25	-0.091	-1.020	-0.718	-0.001	0.003	0.008
H26	0.575	-2.182	2.849	0.002	-0.008	-0.007
H27	2.021	-4.117	3.388	-0.002	0.003	0.005
H28	2.609	-4.871	-0.769	-0.011	0.018	0.024
H29	1.151	-2.933	-1.326	0.002	0.007	-0.007
H30	-0.112	4.751	1.066	0.014	-0.013	0.003
H31	0.919	3.218	1.140	0.030	0.005	0.023
H32	-1.721	3.977	-1.932	-0.178	0.362	0.872
H33	-2.759	3.276	-0.708	0.493	0.806	0.088
H34	-2.011	4.857	-0.420	-0.466	3.255	1.466

Bond to hydrogen, length, relaxed length, force on H away from its neighbour:
C1–H18 1.079 1.079 0.019
C1–H19 1.079 1.079 0.007
C2–H20 1.084 1.084 0.016
C3–H21 1.096 1.096 -0.001
C5–H22 1.091 1.091 0.005
C5–H23 1.096 1.096 0.005
C6–H24 1.086 1.086 -0.011
C7–H25 1.085 1.085 -0.007
C9–H26 1.081 1.081 -0.010
C10–H27 1.079 1.079 0.004
C13–H28 1.081 1.081 -0.032
C14–H29 1.082 1.082 0.008
C16–H30 1.082 1.082 -0.014
C16–H31 1.081 1.081 0.030
C17–H32 1.122 1.092 -0.879
C17–H33 1.121 1.090 -0.867
C17–H34 1.000 1.087 3.600